Computed heats of reaction (gas phase, 298.15 K, ±0.4 to 0.9 kcal/mol):

reaction: type | heat of reaction (kcal/mol) | ΔG (kcal/mol)
- C=CCC(C)F + hydrogen, [H][H] → CCCC(C)F: hydrogenation of the C=C bond | -30.4 | -21.7
- C=CCC(F)Cc1ccc(C)cc1 + hydrogen chloride, Cl → Cc1ccc(CC(F)CC(C)Cl)cc1: addition of hydrogen chloride to the C=C bond | -18.1 | -7.1
- C=CCC(F)Cc1ccc(F)cc1 + 1,3-butadiene, C=CC=C → Fc1ccc(CC(F)CC2CC=CCC2)cc1: Diels-Alder reaction with 1,3-butadiene | -39.4 | -24.3
- C=CCC(F)c1ccc(Cl)cc1 + hydrogen bromide, Br → FC(CCCBr)c1ccc(Cl)cc1: addition of hydrogen bromide to the C=C bond | -17.6 | -6.2
- C=CCCC(F)Cl + water, O → C=CCCC(O)F + hydrogen chloride, Cl: exchange of chlorine for hydroxyl | -2.8 | -1.8
- C=CCCC(O)F → C=CCC=CF + water, O: loss of water | 19.9 | 7.7
- CC#CC(F)COC(F)(F)F + methane, C → CC#CC(C)F + COC(F)(F)F: exchange of groups with methane | 2.4 | -0.1
- CC#CC(F)Cc1ccc(Cl)cc1 + chlorine, ClCl → CC#CC(F)(Cl)Cc1ccc(Cl)cc1 + hydrogen chloride, Cl: chlorination of a saturated carbon | -29.4 | -28.5